A distorted molecule, calculated positions (Å), displacements from the relaxed shape (Å), forces (eV/Å, ±0.009) and work on the way back, half of force times distance (eV). Atoms in the order of the SMILES, hydrogens last

## C#CCC/C(=N\CCC#N)OC

{"atoms": ["C", "C", "C", "C", "C", "N", "C", "C", "C", "N", "O", "C", "H", "H", "H", "H", "H", "H", "H", "H", "H", "H", "H", "H"],
 "positions": [[1.18, -1.59, -2.72], [0.9, -0.5, -2.61], [0.46, 0.82, -2.26], [0.32, 1.28, -0.85], [-0.66, 0.25, 0.0], [-0.53, -0.58, 0.73], [0.78, -1.07, 1.1], [1.09, -0.55, 2.57], [1.19, 0.78, 2.56], [1.35, 1.95, 2.55], [-1.89, 0.83, -0.41], [-2.94, 0.09, 0.16], [1.61, -2.56, -2.87], [1.11, 1.51, -2.86], [-0.63, 0.92, -2.78], [1.35, 1.21, -0.33], [-0.06, 2.17, -0.84], [0.83, -2.06, 1.11], [1.67, -0.79, 0.28], [0.34, -1.03, 3.25], [2.04, -0.98, 2.86], [-3.93, 0.64, -0.23], [-2.99, 0.22, 1.25], [-2.94, -0.97, -0.13]],
 "displacements": [[-0.07, 0.07, -0.07], [0.02, 0.03, -0.1], [0.04, -0.03, 0.03], [-0.04, 0.07, -0.05], [0.0, -0.13, 0.07], [-0.02, 0.01, 0.0], [-0.03, -0.03, 0.01], [-0.05, 0.02, 0.06], [-0.07, -0.1, -0.01], [0.0, -0.09, -0.01], [0.01, 0.03, 0.0], [0.04, 0.01, -0.02], [0.03, 0.1, -0.08], [0.01, -0.02, -0.06], [-0.06, -0.05, -0.04], [0.01, 0.1, 0.02], [-0.12, -0.08, -0.13], [0.03, 0.07, 0.01], [0.08, -0.06, -0.13], [-0.02, -0.14, 0.05], [-0.04, 0.03, 0.01], [-0.05, 0.1, -0.02], [-0.05, 0.07, -0.01], [-0.01, 0.0, -0.03]],
 "forces": [[2.99, -9.09, -1.23], [-2.26, 7.79, 2.18], [-2.51, 1.37, -3.78], [4.05, -8.07, 2.55], [-1.45, 14.04, -11.24], [2.21, -10.42, 8.46], [2.08, 4.45, -0.93], [-0.81, -6.53, -1.26], [0.65, 8.26, 0.62], [-0.47, -2.59, -0.08], [0.96, -1.84, 1.11], [-3.66, 1.59, -0.56], [-0.41, 0.32, 0.02], [-0.59, -0.18, 0.73], [2.38, -0.02, 1.17], [-1.57, 0.67, -0.78], [-2.22, 5.19, 0.48], [-0.33, -4.21, 0.16], [-2.25, -0.15, 2.24], [0.41, 0.92, -0.53], [0.38, -0.15, 0.12], [2.08, -1.54, 0.62], [0.33, -0.34, -0.23], [0.01, 0.52, 0.14]],
 "work": [[0.38], [0.01], [0.13], [0.43], [1.31], [0.07], [0.1], [0.08], [0.44], [-0.12], [0.02], [0.06], [-0.01], [0.02], [0.09], [-0.02], [0.11], [0.15], [0.23], [0.08], [0.01], [0.14], [0.02], [0.0]]}

Sum of the work: 3.75 eV. Energy above the relaxed shape: 3.66 eV